**Computed vibrations (isolated molecules, harmonic)**

**CO/C(CCl)=N\CB(O)O, C4H9BClNO3**

Vibrational wavenumbers, cm⁻¹: 24, 57, 80, 111, 122, 161, 198, 216, 286, 324, 343, 429, 458, 519, 587, 599, 683, 727, 777, 810, 835, 877, 931, 1027, 1060, 1092, 1123, 1168, 1181, 1209, 1217, 1270, 1285, 1343, 1411, 1437, 1467, 1482, 1488, 1514, 1520, 1727, 3020, 3045, 3058, 3110, 3128, 3168, 3192, 3746, 3861
Zero-point energy: 386 kJ/mol
Entropy at 298.15 K (vibrations below 60 cm^-1 counted as 60): 448.8 J/(mol K)
Rotational constants (GHz): 2.108, 0.488, 0.419

**CO/C(CCl)=N/CC#N, C5H7ClN2O**

Vibrational wavenumbers, cm⁻¹: 36, 67, 100, 136, 194, 224, 256, 304, 313, 347, 446, 541, 629, 702, 797, 834, 915, 932, 1021, 1058, 1107, 1181, 1186, 1228, 1266, 1294, 1364, 1377, 1481, 1492, 1497, 1506, 1507, 1724, 2294, 3047, 3064, 3115, 3117, 3146, 3181, 3186
Zero-point energy: 318 kJ/mol
Entropy at 298.15 K (vibrations below 60 cm^-1 counted as 60): 413.5 J/(mol K)
Rotational constants (GHz): 1.402, 1.138, 0.733

**CO/C(CCl)=N\COC(C)=O, C6H10ClNO3**

Vibrational wavenumbers, cm⁻¹: 20, 52, 57, 79, 93, 125, 151, 175, 199, 266, 311, 334, 349, 456, 504, 596, 611, 655, 712, 775, 836, 860, 938, 1008, 1071, 1075, 1084, 1103, 1134, 1174, 1181, 1220, 1270, 1284, 1316, 1342, 1404, 1431, 1481, 1481, 1485, 1487, 1488, 1514, 1520, 1744, 1806, 3047, 3066, 3072, 3110, 3130, 3131, 3143, 3169, 3181, 3194
Zero-point energy: 434 kJ/mol
Entropy at 298.15 K (vibrations below 60 cm^-1 counted as 60): 476.0 J/(mol K)
Rotational constants (GHz): 2.027, 0.398, 0.367

**CO/C(CCl)=N/Cc1ccc(C)cc1, C11H14ClNO**

Vibrational wavenumbers, cm⁻¹: 8, 23, 24, 53, 57, 119, 130, 188, 209, 246, 272, 293, 321, 363, 383, 412, 468, 480, 552, 612, 649, 692, 714, 763, 795, 811, 842, 849, 856, 924, 961, 988, 1004, 1029, 1041, 1062, 1065, 1103, 1131, 1180, 1186, 1201, 1224, 1229, 1243, 1258, 1292, 1316, 1337, 1358, 1377, 1418, 1443, 1477, 1490, 1492, 1497, 1502, 1508, 1524, 1555, 1622, 1665, 1727, 3029, 3039, 3058, 3075, 3105, 3114, 3127, 3137, 3161, 3170, 3173, 3180, 3183, 3194
Zero-point energy: 606 kJ/mol
Entropy at 298.15 K (vibrations below 60 cm^-1 counted as 60): 511.8 J/(mol K)
Rotational constants (GHz): 1.028, 0.313, 0.267

**CO/C(CCl)=N\Cc1ccc(C)cc1, C11H14ClNO**

Vibrational wavenumbers, cm⁻¹: 8, 20, 30, 42, 77, 122, 128, 162, 194, 205, 285, 304, 335, 357, 387, 414, 459, 481, 572, 593, 651, 692, 722, 764, 775, 803, 831, 853, 858, 924, 961, 984, 988, 1020, 1042, 1055, 1064, 1118, 1131, 1167, 1181, 1200, 1216, 1230, 1244, 1256, 1281, 1326, 1334, 1347, 1364, 1417, 1443, 1481, 1486, 1497, 1502, 1512, 1512, 1520, 1555, 1624, 1664, 1727, 3038, 3041, 3049, 3101, 3104, 3108, 3123, 3127, 3163, 3167, 3168, 3185, 3187, 3193
Zero-point energy: 606 kJ/mol
Entropy at 298.15 K (vibrations below 60 cm^-1 counted as 60): 511.5 J/(mol K)
Rotational constants (GHz): 1.466, 0.265, 0.251

**CO/C(CCl)=N\Cc1ccc(Cl)cc1, C10H11Cl2NO**

Vibrational wavenumbers, cm⁻¹: 15, 17, 55, 87, 109, 120, 159, 174, 201, 241, 292, 302, 333, 341, 415, 431, 480, 520, 584, 641, 656, 701, 719, 775, 819, 822, 846, 853, 935, 954, 985, 996, 1035, 1072, 1118, 1122, 1124, 1168, 1181, 1193, 1217, 1227, 1256, 1282, 1305, 1323, 1341, 1383, 1439, 1468, 1481, 1488, 1514, 1520, 1532, 1623, 1649, 1734, 3010, 3046, 3049, 3111, 3130, 3168, 3171, 3193, 3202, 3210, 3217
Zero-point energy: 508 kJ/mol
Entropy at 298.15 K (vibrations below 60 cm^-1 counted as 60): 503.2 J/(mol K)
Rotational constants (GHz): 1.594, 0.169, 0.156